**Isomers, computed (gas phase, 298.15 K)**

C12H16O (±0.01 eV)

isomer	relative enthalpy (eV)
C/C(=C/CCO)c1ccc(C)cc1	0.003
C/C(=C\CCO)c1ccc(C)cc1	0.000

C3H2N4O2S2 (±0.02 eV)

isomer	relative enthalpy (eV)
NS(=O)(=O)C#Cc1nnns1	1.854
N#Cc1snnc1S(N)(=O)=O	0.000

C11H10ClNO2 (±0.011 eV)

isomer	relative enthalpy (eV)
CC(=O)[C@H]1C(=O)N[C@H]1c1ccc(Cl)cc1	0.127
CC(=O)[C@H]1C(=O)N[C@@H]1c1ccc(Cl)cc1	0.000

C14H22N4O6 (±0.015 eV)

isomer	relative enthalpy (eV)
CO[C@H]1CCCC[C@H]2CO[C@H]([C@H](O)OC(=O)c3nnon3)CN[C@H]21	0.083
CO[C@H]1CCCC[C@H]2CO[C@@H]([C@H](O)OC(=O)c3nnon3)CN[C@H]21	0.062
CO[C@H]1CCCC[C@H]2CO[C@@H]([C@H](O)OC(=O)c3nnon3)CN[C@@H]21	0.008
CO[C@H]1CCCC[C@H]2CO[C@@H]([C@@H](O)OC(=O)c3nnon3)CN[C@H]21	0.000

C8H13ClO (±0.009 eV)

isomer	relative enthalpy (eV)
OCC/C=C(/CCl)C1CC1	0.006
OCC/C=C(\CCl)C1CC1	0.000

C12H9F2N (±0.011 eV)

isomer	relative enthalpy (eV)
N#Cc1ccc(/C=C\C=C/C(F)F)cc1	0.203
N#Cc1ccc(/C=C/C=C\C(F)F)cc1	0.167
N#Cc1ccc(/C=C\C=C\C(F)F)cc1	0.130
N#Cc1ccc(/C=C/C=C/C(F)F)cc1	0.000